Relaxed molecules: computed positions (Å); atoms in the order of the SMILES, hydrogens last

{"atoms": ["C", "C", "O", "O", "C", "C", "B", "O", "O", "B", "O", "O", "H", "H", "H", "H", "H", "H", "H", "H", "H", "H"],
 "positions": [[1.424, -2.689, 1.983], [0.896, -2.028, 0.746], [0.799, -2.576, -0.334], [0.528, -0.773, 0.981], [-0.175, -0.058, -0.094], [-0.889, 1.104, 0.562], [-1.803, 1.889, -0.458], [-2.136, 3.206, -0.324], [-2.343, 1.201, -1.502], [0.836, 0.387, -1.251], [1.571, -0.493, -1.966], [0.932, 1.722, -1.509], [1.917, -3.617, 1.715], [0.592, -2.9, 2.652], [2.109, -2.024, 2.501], [-0.906, -0.755, -0.51], [-0.16, 1.778, 1.017], [-1.522, 0.728, 1.373], [-1.689, 3.636, 0.405], [-2.888, 1.763, -2.056], [1.379, -1.398, -1.685], [1.527, 1.896, -2.243]]}

Bonds of each atom but hydrogen, with their lengths:
C1: C2 1.499, H13 1.084, H14 1.088, H15 1.086
C2: C1 1.499, O3 1.215, O4 1.329
O3: C2 1.215
O4: C2 1.329, C5 1.470
C5: O4 1.470, C6 1.513, B10 1.600, H16 1.092
C6: C5 1.513, B7 1.579, H17 1.092, H18 1.095
B7: C6 1.579, O8 1.365, O9 1.362
O8: B7 1.365, H19 0.957
O9: B7 1.362, H20 0.959
B10: C5 1.600, O11 1.351, O12 1.363
O11: B10 1.351, H21 0.967
O12: B10 1.363, H22 0.961

Double bond: C2=O3

C5 [C@@H]: H16, C6, B10 clockwise seen from O4

SMILES: CC(=O)O[C@@H](CB(O)O)B(O)O

{"atoms": ["C", "N", "C", "N", "O", "O", "C", "O", "C", "N", "O", "O", "H", "H", "H", "H", "H", "H", "H"],
 "positions": [[-1.802, 0.057, -1.266], [-0.684, 0.146, -0.332], [0.365, 1.023, -0.681], [1.294, 0.418, -1.737], [1.373, -0.797, -1.785], [1.917, 1.21, -2.418], [-0.508, -0.93, 0.507], [-1.299, -1.842, 0.563], [0.712, -0.94, 1.427], [0.547, 0.07, 2.52], [-0.077, -0.275, 3.503], [1.034, 1.181, 2.34], [-2.64, -0.412, -0.765], [-2.073, 1.062, -1.579], [-1.534, -0.542, -2.138], [1.011, 1.269, 0.156], [-0.013, 1.933, -1.133], [0.735, -1.913, 1.901], [1.642, -0.718, 0.917]]}

Bonds of each atom but hydrogen, with their lengths:
C1: N2 1.460, H13 1.083, H14 1.087, H15 1.091
N2: C1 1.460, C3 1.411, C7 1.376
C3: N2 1.411, N4 1.531, H16 1.086, H17 1.084
N4: C3 1.531, O5 1.219, O6 1.216
O5: N4 1.219
O6: N4 1.216
C7: N2 1.376, O8 1.209, C9 1.528
O8: C7 1.209
C9: C7 1.528, N10 1.497, H18 1.083, H19 1.084
N10: C9 1.497, O11 1.214, O12 1.226
O11: N10 1.214
O12: N10 1.226

Double bonds: N4=O5, C7=O8, N10=O11

SMILES: CN(C[N+](=O)[O-])C(=O)C[N+](=O)[O-]

{"atoms": ["N", "C", "C", "C", "C", "C", "N", "C", "Si", "C", "C", "H", "H", "H", "H", "H", "H", "H", "H", "H", "H", "H", "H"],
 "positions": [[-0.6, 3.871, 0.437], [-0.512, 2.475, 0.446], [-1.568, 1.694, -0.025], [-1.502, 0.31, 0.041], [-0.385, -0.332, 0.575], [-0.34, -1.819, 0.623], [0.949, -2.446, 0.898], [0.318, -2.644, -0.439], [1.229, -1.905, -1.885], [0.664, 0.449, 1.05], [0.604, 1.835, 0.988], [-1.202, 4.238, -0.282], [0.291, 4.336, 0.433], [-2.446, 2.175, -0.439], [-2.329, -0.279, -0.334], [-1.209, -2.282, 1.077], [0.815, -3.276, 1.463], [-0.15, -3.61, -0.601], [2.289, -2.841, -2.316], [0.289, -1.72, -3.011], [1.831, -0.614, -1.52], [1.535, -0.042, 1.458], [1.428, 2.428, 1.365]]}

Bonds of each atom but hydrogen, with their lengths:
N1: C2 1.399, H12 1.007, H13 1.005
C2: N1 1.399, C3 1.395, C11 1.396
C3: C2 1.395, C4 1.387, H14 1.083
C4: C3 1.387, C5 1.395, H15 1.082
C5: C4 1.395, C6 1.488, C10 1.391
C6: C5 1.488, N7 1.460, C8 1.497, H16 1.084
N7: C6 1.460, C8 1.492, H17 1.013
C8: C6 1.497, N7 1.492, Si9 1.862, H18 1.086
Si9: C8 1.862, H19 1.478, H20 1.478, H21 1.470
C10: C5 1.391, C11 1.389, H22 1.080
C11: C2 1.396, C10 1.389, H23 1.083

Aromatic bonds: C2:C3, C2:C11, C3:C4, C4:C5, C5:C10, C10:C11

SMILES: Nc1ccc([C@@H]2N[C@@H]2[SiH3])cc1

{"atoms": ["N", "C", "C", "C", "C", "C", "C", "O", "C", "C", "O", "C", "F", "F", "C", "C", "H", "H", "H", "H", "H", "H", "H", "H", "H", "H", "H"],
 "positions": [[0.886, -3.441, -2.959], [0.998, -2.308, -2.151], [1.048, -1.033, -2.713], [1.218, 0.085, -1.906], [1.349, -0.033, -0.526], [1.52, 1.173, 0.363], [0.381, 1.258, 1.36], [0.574, 1.091, 2.552], [-0.945, 1.519, 0.777], [-2.052, 1.752, 1.498], [-3.227, 1.98, 0.882], [-2.107, 1.753, 3.007], [-2.434, 0.519, 3.453], [-3.131, 2.582, 3.388], [1.298, -1.312, 0.031], [1.127, -2.433, -0.765], [0.442, -3.276, -3.846], [0.49, -4.242, -2.496], [0.955, -0.917, -3.785], [1.253, 1.066, -2.364], [2.446, 1.122, 0.933], [1.532, 2.078, -0.247], [-1.035, 1.533, -0.3], [-3.876, 2.253, 1.54], [-1.189, 2.075, 3.48], [1.387, -1.431, 1.103], [1.094, -3.416, -0.312]]}

Bonds of each atom but hydrogen, with their lengths:
N1: C2 1.396, H17 1.006, H18 1.006
C2: N1 1.396, C3 1.394, C16 1.398
C3: C2 1.394, C4 1.389, H19 1.082
C4: C3 1.389, C5 1.391, H20 1.083
C5: C4 1.391, C6 1.508, C15 1.396
C6: C5 1.508, C7 1.516, H21 1.089, H22 1.091
C7: C6 1.516, O8 1.219, C9 1.472
O8: C7 1.219
C9: C7 1.472, C10 1.341, H23 1.081
C10: C9 1.341, O11 1.346, C12 1.510
O11: C10 1.346, H24 0.964
C12: C10 1.510, F13 1.352, F14 1.371, H25 1.082
F13: C12 1.352
F14: C12 1.371
C15: C5 1.396, C16 1.385, H26 1.082
C16: C2 1.398, C15 1.385, H27 1.083

Double bonds: C7=O8, C9=C10
Aromatic bonds: C2:C3, C2:C16, C3:C4, C4:C5, C5:C15, C15:C16

C9=C10 E: C7 and O11 on opposite sides

SMILES: Nc1ccc(CC(=O)/C=C(/O)C(F)F)cc1

{"atoms": ["C", "C", "C", "C", "C", "C", "N", "H", "H", "H", "H", "H", "H", "H", "H", "H"],
 "positions": [[-2.124, -2.629, -1.014], [-1.823, -1.478, -0.827], [-1.446, -0.085, -0.576], [-0.853, 0.091, 0.797], [0.316, 0.661, 1.095], [1.322, 1.228, 0.145], [2.623, 0.606, 0.399], [-2.393, -3.643, -1.182], [-2.34, 0.536, -0.667], [-0.756, 0.244, -1.35], [-1.461, -0.291, 1.608], [0.609, 0.709, 2.138], [1.429, 2.296, 0.342], [0.983, 1.129, -0.89], [2.579, -0.381, 0.184], [3.33, 1.008, -0.202]]}

Bonds of each atom but hydrogen, with their lengths:
C1: C2 1.204, H8 1.062
C2: C1 1.204, C3 1.465
C3: C2 1.465, C4 1.506, H9 1.092, H10 1.088
C4: C3 1.506, C5 1.334, H11 1.083
C5: C4 1.334, C6 1.495, H12 1.084
C6: C5 1.495, N7 1.464, H13 1.091, H14 1.094
N7: C6 1.464, H15 1.011, H16 1.011

Double bond: C4=C5
Triple bond: C1#C2

C4=C5 Z: C3 and C6 on the same side

SMILES: C#CC/C=C\CN

{"atoms": ["C", "C", "C", "C", "O", "N", "C", "O", "C", "C", "F", "F", "F", "H", "H", "H", "H"],
 "positions": [[-2.238, 1.622, 1.232], [-1.287, 0.902, 1.094], [-0.12, 0.044, 0.971], [1.197, 0.829, 0.885], [1.484, 1.842, 1.454], [2.038, 0.091, 0.069], [1.452, -0.998, -0.544], [2.016, -1.818, -1.213], [-0.044, -0.948, -0.209], [-0.819, -0.517, -1.444], [-0.5, 0.732, -1.8], [-0.553, -1.314, -2.476], [-2.132, -0.564, -1.232], [-3.082, 2.259, 1.34], [-0.028, -0.542, 1.89], [3.007, 0.329, -0.065], [-0.39, -1.946, 0.048]]}

Bonds of each atom but hydrogen, with their lengths:
C1: C2 1.201, H14 1.063
C2: C1 1.201, C3 1.454
C3: C2 1.454, C4 1.536, C9 1.543, H15 1.094
C4: C3 1.536, O5 1.197, N6 1.385
O5: C4 1.197
N6: C4 1.385, C7 1.380, H16 1.007
C7: N6 1.380, O8 1.199, C9 1.534
O8: C7 1.199
C9: C3 1.543, C7 1.534, C10 1.520, H17 1.087
C10: C9 1.520, F11 1.337, F12 1.331, F13 1.331
F11: C10 1.337
F12: C10 1.331
F13: C10 1.331

Double bonds: C4=O5, C7=O8
Triple bond: C1#C2

SMILES: C#C[C@@H]1C(=O)NC(=O)[C@@H]1C(F)(F)F